Calculated positions (Å) and forces (eV/Å, ±0.009), distorted molecules. Atoms in the order of the SMILES, hydrogens last

Cc1ccc(COCOCC(N)=O)cc1

Energy above the relaxed shape: 10.201 eV

{"atoms": ["C", "C", "C", "C", "C", "C", "O", "C", "O", "C", "C", "N", "O", "C", "C", "H", "H", "H", "H", "H", "H", "H", "H", "H", "H", "H", "H", "H", "H", "H"],
 "positions": [[-0.507, -0.731, -5.0], [-0.146, -0.95, -3.472], [1.088, -0.527, -3.004], [1.459, -0.612, -1.68], [0.64, -1.131, -0.76], [0.952, -1.204, 0.849], [1.321, -0.125, 1.455], [0.39, 1.046, 1.371], [-0.46, 0.541, 2.195], [-0.237, 0.616, 3.686], [-0.216, 1.955, 4.375], [-0.984, 2.86, 3.69], [-0.033, 2.14, 5.332], [-0.564, -1.643, -1.071], [-1.037, -1.557, -2.426], [-1.249, -1.524, -5.118], [-0.976, 0.078, -5.101], [0.314, -1.045, -5.454], [1.774, -0.122, -3.554], [2.342, -0.311, -1.376], [1.818, -2.015, 0.84], [0.084, -1.745, 1.4], [0.807, 1.785, 1.651], [-0.11, 1.044, 0.372], [0.87, 0.277, 3.843], [-0.827, -0.231, 4.147], [-1.533, 2.548, 2.624], [-1.467, 3.696, 4.052], [-1.377, -1.922, -0.444], [-2.086, -1.788, -2.821]],
 "forces": [[-0.573, -7.373, 6.132], [-1.486, -0.574, 1.494], [-3.283, -1.952, 2.619], [-2.583, -0.957, -1.547], [-0.464, -0.593, 5.331], [-0.482, -5.869, -3.274], [3.995, 4.943, -0.166], [-2.907, -12.013, -5.087], [-6.705, 0.393, 5.864], [4.064, -2.939, -2.266], [-11.291, -5.585, -32.582], [-4.073, 1.227, -7.768], [9.668, 5.393, 36.055], [-3.581, 0.02, -4.113], [1.194, 1.358, -2.569], [-0.097, -0.003, -0.578], [-2.819, 6.842, -1.483], [3.404, -0.282, -2.798], [3.549, 2.275, -3.825], [4.34, 1.694, 1.194], [-1.331, 1.657, 0.523], [0.875, 0.8, -1.188], [5.96, 9.706, 3.183], [0.804, 0.455, 0.548], [-1.681, 0.131, -0.364], [0.186, 1.607, -0.494], [2.522, 1.055, 4.488], [1.044, -0.98, 0.295], [0.215, -0.414, 1.21], [1.537, -0.02, 1.17]]}

C#CC[C@@H](C=C)O/C=C\C(=O)O

Energy above the relaxed shape: 1.038 eV

{"atoms": ["C", "C", "C", "C", "C", "C", "O", "C", "C", "C", "O", "O", "H", "H", "H", "H", "H", "H", "H", "H", "H", "H"],
 "positions": [[-0.744, -2.976, -1.263], [-0.019, -2.432, -0.418], [0.933, -1.765, 0.542], [0.385, -0.416, 0.869], [1.232, 0.327, 1.849], [0.836, 0.739, 3.048], [0.208, 0.25, -0.408], [-0.439, 1.48, -0.318], [-1.01, 2.066, -1.393], [-1.049, 1.479, -2.796], [-1.564, 1.983, -3.696], [-0.653, 0.125, -2.973], [-1.369, -3.467, -2.007], [0.911, -2.368, 1.361], [1.871, -1.624, 0.175], [-0.67, -0.529, 1.321], [2.238, 0.582, 1.488], [1.438, 1.252, 3.77], [-0.246, 0.537, 3.379], [-0.485, 2.024, 0.663], [-1.465, 2.974, -1.307], [-0.351, -0.144, -2.088]],
 "forces": [[1.29, 0.926, 1.519], [-0.618, -1.013, -1.958], [-3.885, 0.265, -2.059], [-2.593, 0.433, 1.109], [0.956, 0.671, -0.709], [-2.539, -0.645, 0.49], [-0.135, 1.557, 0.977], [-0.163, 0.349, 0.013], [1.918, -3.259, -0.743], [0.916, -3.886, 2.867], [-1.516, 2.707, -3.056], [0.053, 1.979, 1.411], [0.486, 0.464, 0.678], [0.423, -1.427, 2.598], [2.73, -0.111, -1.297], [1.455, 0.088, -0.576], [-0.286, -0.222, 0.235], [0.405, 0.153, -0.011], [1.746, 0.255, -0.511], [0.273, -1.021, -0.873], [-1.038, 2.222, 0.305], [0.123, -0.485, -0.408]]}